Computed conformers (isolated molecules, atoms numbered as in the SMILES, hydrogens last, ±0.1 kcal/mol)

OB(O)C(O)(O)CBr

conformer: shape | relative energy (kcal/mol)
1: H9-O1-B2-O3 2°; O1-B2-O3-H10 177°; O1-B2-C4-O5 -160°; B2-C4-O5-H11 177°; B2-C4-O6-H12 -167°; hydrogen bond O3-H···O5 2.19 Å | 0.00
2: H9-O1-B2-O3 176°; O1-B2-O3-H10 -175°; O1-B2-C4-O5 156°; B2-C4-O5-H11 168°; B2-C4-O6-H12 71°; hydrogen bond O3-H···O5 2.28 Å | 1.79
3: H9-O1-B2-O3 179°; O1-B2-O3-H10 -2°; O1-B2-C4-O5 -18°; B2-C4-O5-H11 -85°; B2-C4-O6-H12 -24°; hydrogen bond O6-H···O3 2.29 Å | 3.62
4: H9-O1-B2-O3 2°; O1-B2-O3-H10 -3°; O1-B2-C4-O5 -144°; B2-C4-O5-H11 -47°; B2-C4-O6-H12 -174° | 5.43

14
OB(O)C(O)(O)CBr conformer 1, 0.00 kcal/mol
O 0.145 2.212 -0.100
B 0.312 1.118 0.680
O 0.568 1.222 2.002
C 0.190 -0.330 -0.006
O -0.054 -1.237 1.051
O 1.434 -0.569 -0.620
C -0.935 -0.366 -1.022
Br -1.027 -2.128 -1.869
H 0.268 3.029 0.388
H 0.609 0.350 2.406
H -0.182 -2.116 0.678
H 1.340 -1.324 -1.214
H -1.901 -0.211 -0.555
H -0.767 0.348 -1.820

14
OB(O)C(O)(O)CBr conformer 2, 1.79 kcal/mol
O 0.843 -0.564 2.113
B 0.152 0.294 1.328
O -0.134 1.528 1.796
C -0.290 -0.146 -0.157
O -1.402 0.635 -0.507
O -0.586 -1.534 -0.226
C 0.878 0.077 -1.103
Br 0.357 -0.187 -2.960
H 0.925 -1.426 1.700
H -0.695 2.000 1.175
H -1.553 0.525 -1.456
H -1.413 -1.672 0.245
H 1.679 -0.627 -0.907
H 1.240 1.098 -1.039

14
OB(O)C(O)(O)CBr conformer 3, 3.62 kcal/mol
O 0.229 1.271 -1.746
B 0.121 0.083 -1.114
O -0.067 -1.074 -1.804
C 0.283 -0.054 0.474
O 0.928 1.085 1.012
O 1.076 -1.187 0.807
C -1.033 -0.208 1.214
Br -2.259 1.246 0.825
H 0.349 1.981 -1.107
H -0.141 -0.938 -2.751
H 1.872 0.924 0.927
H 1.027 -1.807 0.073
H -0.851 -0.201 2.284
H -1.533 -1.121 0.908

14
OB(O)C(O)(O)CBr conformer 4, 5.43 kcal/mol
O -1.426 1.416 -0.349
B -0.664 0.409 -0.848
O -0.617 0.010 -2.147
C 0.283 -0.410 0.153
O 1.491 -0.783 -0.472
O -0.485 -1.540 0.503
C 0.656 0.411 1.370
Br 1.604 -0.663 2.690
H -1.998 1.857 -0.978
H -1.208 0.458 -2.753
H 1.262 -1.154 -1.329
H 0.008 -2.017 1.184
H 1.323 1.224 1.106
H -0.231 0.783 1.868

OB(O)C(O)(O)Cc1ccc(F)cc1

1: H15-O1-B2-O3 177°; O1-B2-O3-H16 0°; O1-B2-C4-O5 -111°; B2-C4-O5-H17 60°; B2-C4-O6-H18 175°; hydrogen bond O1-H···O6 2.15 Å | 0.00
2: H15-O1-B2-O3 -175°; O1-B2-O3-H16 176°; O1-B2-C4-O5 -148°; B2-C4-O5-H17 70°; B2-C4-O6-H18 168°; hydrogen bond O1-H···O6 2.28 Å | 0.64
3: H15-O1-B2-O3 -179°; O1-B2-O3-H16 1°; O1-B2-C4-O5 1°; B2-C4-O5-H17 175°; B2-C4-O6-H18 -49°; hydrogen bond O1-H···O5 2.14 Å | 0.91